Calculated isomers (isolated molecules, 298.15 K):

C12H11FO (±0.6 kcal/mol):

{"isomer": "CC#C[C@@H](O)/C=C/c1ccc(F)cc1", "relative_enthalpy_kcal_per_mol": 38.7}
{"isomer": "C#CC/C=C(\\O)Cc1ccc(F)cc1", "relative_enthalpy_kcal_per_mol": 36.5}
{"isomer": "C=C(/C=C/c1ccc(F)cc1)[C@@H]1CO1", "relative_enthalpy_kcal_per_mol": 35.5}
{"isomer": "Fc1ccc(/C=C/C=C/[C@@H]2CO2)cc1", "relative_enthalpy_kcal_per_mol": 34.5}
{"isomer": "F/C=C/C=C/C=C\\Oc1ccccc1", "relative_enthalpy_kcal_per_mol": 29.3}
{"isomer": "O=C=C(CC1CC1)c1ccc(F)cc1", "relative_enthalpy_kcal_per_mol": 25.4}
{"isomer": "CC(=O)CC#CCc1ccc(F)cc1", "relative_enthalpy_kcal_per_mol": 24.7}
{"isomer": "CC(=O)CC=C=Cc1ccc(F)cc1", "relative_enthalpy_kcal_per_mol": 21.4}
{"isomer": "CC(=O)C=C=CCc1ccc(F)cc1", "relative_enthalpy_kcal_per_mol": 21.2}
{"isomer": "O=C/C=C/[C@@H]1C[C@H]1c1ccc(F)cc1", "relative_enthalpy_kcal_per_mol": 21.0}
{"isomer": "C=CCC(=C=O)Cc1ccc(F)cc1", "relative_enthalpy_kcal_per_mol": 21.0}
{"isomer": "O=CC1=CCC[C@@H]1c1ccc(F)cc1", "relative_enthalpy_kcal_per_mol": 0.0}

C10H11F2N (±0.6 kcal/mol):

{"isomer": "C/N=C(\\CCF)c1ccc(F)cc1", "relative_enthalpy_kcal_per_mol": 7.7}
{"isomer": "C/N=C(/CC(F)F)c1ccccc1", "relative_enthalpy_kcal_per_mol": 0.0}

C8H15NO3S (±0.2 kcal/mol):

{"isomer": "C=C[C@@H](COC)N/C=C/S(C)(=O)=O", "relative_enthalpy_kcal_per_mol": 0.6}
{"isomer": "C=C[C@@H](COC)N/C=C\\S(C)(=O)=O", "relative_enthalpy_kcal_per_mol": 0.0}

C19H27N3O (±0.3 kcal/mol):

{"isomer": "O=C(N[C@@]12CCCN[C@H]1CCC2)c1nccc2c1CCCCC2", "relative_enthalpy_kcal_per_mol": 0.5}
{"isomer": "O=C(N[C@@]12CCCN[C@@H]1CCC2)c1nccc2c1CCCCC2", "relative_enthalpy_kcal_per_mol": 0.0}

C9H12O2 (±0.2 kcal/mol):

{"isomer": "C#C[C@@H]1COC(=O)[C@@H]1C(C)C", "relative_enthalpy_kcal_per_mol": 1.2}
{"isomer": "C#C[C@@H]1COC(=O)[C@H]1C(C)C", "relative_enthalpy_kcal_per_mol": 0.0}

C8H13NO2 (±0.2 kcal/mol):

{"isomer": "CC/C=C\\C(=O)CNC(C)=O", "relative_enthalpy_kcal_per_mol": 2.1}
{"isomer": "CC/C=C/C(=O)CNC(C)=O", "relative_enthalpy_kcal_per_mol": 0.0}